Reaction enthalpies from bond strengths (calculated, isolated molecules, 298.15 K, bond dissociation enthalpies in kJ/mol, ±2 kJ/mol)

CC1(CCO)CCC1F + hydrogen bromide, Br → bromomethane, CBr + OCCC1CCC1F: ΔH 23.4 kJ/mol
  broken: C-C in CC1(CCO)CCC1F 365.2, Br-H in hydrogen bromide, Br 364.7
  formed: C-Br in bromomethane, CBr 293.5, C-H in OCCC1CCC1F 413.0